## Geometry (calculated, isolated molecules, Å, at the energy minimum)

### C[Si](C)(CNO)[C@@H](CNN)Oc1cc(N)on1, C8H19N5O3Si

Rotational constants (GHz): 0.660, 0.260, 0.219

36
C[Si](C)(CNO)[C@@H](CNN)Oc1cc(N)on1 C8H19N5O3Si
H 0.82 -2.34 -2.40
C -0.18 -0.33 -0.08
H 3.96 2.94 3.48
C 1.78 0.52 0.98
H -2.68 0.98 -2.34
H 0.03 0.93 -3.89
H -0.84 -2.87 -2.08
H -2.78 0.16 0.87
C -0.69 -1.53 0.71
H -1.68 -1.80 0.34
C 3.17 0.79 1.10
H -1.12 0.57 2.56
C -2.50 -0.07 -2.09
H 0.11 1.90 -2.41
H -2.87 -0.67 -2.92
H -0.60 0.59 0.33
N 4.24 2.16 2.91
Si -0.64 -0.40 -1.91
H 3.97 0.45 0.48
H 1.38 0.73 -2.77
O -3.12 0.60 0.06
N -3.28 -0.46 -0.90
H -0.42 -2.16 -3.64
H -0.02 -2.38 0.52
H 5.07 2.34 2.37
C 3.22 1.59 2.20
H 0.12 -1.16 2.53
H -2.13 -0.48 3.31
O 1.28 -0.24 0.01
C 0.31 0.91 -2.83
N 1.05 1.09 1.91
N -1.67 -0.27 2.44
H -4.26 -0.39 -1.14
O 1.99 1.78 2.71
C -0.23 -2.10 -2.57
N -0.79 -1.38 2.16

### C=C[C@@H](Oc1ccccc1)S/C=C/S(C)(=O)=O, C12H14O3S2

Rotational constants (GHz): 0.527, 0.287, 0.217

31
C=C[C@@H](Oc1ccccc1)S/C=C/S(C)(=O)=O C12H14O3S2
H -1.88 2.19 2.24
H -0.60 2.80 0.18
H 3.98 -0.29 -2.69
C 0.95 1.39 0.57
C -0.47 0.68 2.84
S -2.20 -2.45 -0.09
H -3.52 -2.40 1.82
H -4.04 -1.17 0.63
C 3.71 0.68 -3.07
C 2.65 1.34 -2.62
C 0.73 0.04 2.54
H 0.22 -1.22 -0.54
C -3.19 -1.63 1.12
C 1.74 0.79 -1.57
O -3.05 -3.37 -0.79
C 1.45 0.40 1.41
C -0.49 -0.77 -1.22
H -2.57 -0.89 1.63
H -2.55 -0.79 -1.83
H 1.10 -0.73 3.19
H -1.03 0.41 3.73
C -0.95 1.68 2.01
H 2.12 -0.15 -1.17
C -0.25 2.04 0.86
H 2.39 -0.08 1.18
O 1.65 1.77 -0.56
O -1.01 -2.92 0.56
H 2.39 2.32 -3.01
S 0.13 0.41 -2.34
C -1.76 -1.17 -1.19
H 4.35 1.10 -3.84

### C#C[C@@H](C=O)/C=C/CC, C8H10O

Rotational constants (GHz): 2.183, 0.896, 0.709

19
C#C[C@@H](C=O)/C=C/CC C8H10O
C -0.39 -0.66 -0.12
H -0.27 -1.71 -1.97
C -0.21 -1.93 -0.90
H -1.02 1.44 3.79
H 1.96 -1.95 -0.84
C -0.53 0.54 -0.67
H 1.20 -2.82 0.49
C 1.13 -2.60 -0.57
C 0.60 2.64 -0.17
H 1.23 -3.54 -1.11
H -0.51 0.66 -1.74
C -0.67 1.84 0.10
H -1.50 2.42 -0.31
C -0.83 1.66 1.54
C -0.92 1.54 2.73
H 1.48 2.32 0.42
O 0.67 3.52 -0.98
H -1.02 -2.62 -0.66
H -0.41 -0.75 0.96

### C=CO[C@@H](/C=C/C)C(=O)O, C7H10O3

Rotational constants (GHz): 1.964, 0.841, 0.705

20
C=CO[C@@H](/C=C/C)C(=O)O C7H10O3
C -0.92 0.23 0.62
H -1.52 -0.61 0.96
C 1.29 -0.86 0.53
H 0.11 -1.77 -3.10
O 0.97 -2.14 0.72
C -1.18 1.47 1.02
H -0.55 2.28 0.65
H -2.97 2.55 1.45
H 2.41 -1.09 -3.33
C -2.30 1.85 1.94
O -0.28 -0.90 -1.34
H 1.68 -2.52 1.26
C 0.59 -1.17 -2.34
H 2.38 -0.19 -1.72
H -2.87 0.97 2.24
H -1.91 2.34 2.83
C 1.86 -0.78 -2.46
O 2.27 -0.33 0.99
C 0.23 -0.11 -0.27
H 0.70 0.79 -0.65

### C1C[C@@H]2CC[C@@H](CCC3CC3)[C@@H]2CCN1, C14H25N

Rotational constants (GHz): 1.381, 0.248, 0.221

40
C1C[C@@H]2CC[C@@H](CCC3CC3)[C@@H]2CCN1 C14H25N
H -0.90 1.73 -0.55
H -0.18 -2.51 1.40
H 1.44 0.14 4.43
C -2.38 1.57 -3.95
H 1.30 0.55 -0.39
H 1.24 -1.26 -2.03
C -0.23 1.31 -2.54
C -0.28 0.49 3.41
H -2.40 0.49 -4.01
H -3.35 2.04 -3.91
C 0.62 -1.77 1.28
N 0.55 -0.32 4.29
H 2.41 -1.73 0.07
C 0.66 -1.35 -1.11
C -0.05 -0.39 1.00
H -0.41 1.45 3.91
H -0.05 0.44 -3.18
C 0.24 0.73 1.99
C -1.24 2.20 -3.21
H -0.17 -2.21 3.82
H 1.45 -3.18 -0.18
H -0.28 -1.85 -1.36
C 1.39 -2.11 -0.01
H -0.58 1.68 -5.26
C 0.36 -0.01 -0.44
H 1.37 -2.17 4.64
C -1.29 2.28 -4.71
H 2.34 -1.17 2.45
C 0.79 -1.69 3.85
H -1.60 0.28 -1.25
H -1.27 0.03 3.36
C 1.51 -1.88 2.51
H -1.13 -0.54 1.00
C -0.67 0.85 -1.16
H 1.32 0.94 2.03
H 1.96 -2.87 2.50
H -1.47 3.11 -2.67
H -1.53 3.24 -5.16
H 0.73 1.83 -2.46
H -0.23 1.64 1.61